Computed geometry (isolated molecules, Å, at the energy minimum)

22
C7H12O3
C -1.18 -1.37 -2.13
H 0.65 -1.24 1.84
O 1.24 0.15 -0.81
C -1.37 -0.06 -1.40
O -0.86 -0.18 -0.05
C 2.75 1.42 2.18
O 2.69 0.34 3.11
H 2.01 2.19 2.33
H 3.03 -0.51 1.20
C 0.87 -0.21 1.54
H -2.92 1.25 -0.68
C -2.82 0.33 -1.25
H -1.59 -1.29 -3.14
H 3.75 1.76 1.94
C 0.47 -0.06 0.09
H 0.25 0.43 2.16
H -1.70 -2.17 -1.61
C 2.32 0.10 1.75
H -0.12 -1.62 -2.20
H -3.38 -0.46 -0.74
H -0.81 0.73 -1.90
H -3.27 0.48 -2.23
SMILES: CC(C)OC(=O)C[C@H]1CO1

28
C15H12O
H 2.28 5.38 1.14
H 2.18 4.40 2.62
O 1.64 2.11 1.22
C 2.41 4.38 1.55
H -1.83 -0.08 -1.90
H 1.08 -0.57 1.23
C 0.33 -2.87 -0.16
C -0.70 -1.94 -0.32
C 1.53 3.43 0.84
H 3.45 4.09 1.44
H 1.35 -2.52 -0.07
H -2.82 -1.70 -0.56
C 0.76 1.41 0.46
H -3.30 -4.11 -0.53
C 0.60 3.58 -0.14
H 0.86 -4.94 -0.01
C 0.55 0.05 0.52
C 0.08 2.27 -0.41
H -1.46 -5.75 -0.25
C -1.11 0.36 -1.22
H -1.42 2.35 -1.96
C -2.28 -3.77 -0.43
C -0.88 1.73 -1.27
C -1.25 -4.69 -0.27
C 0.05 -4.23 -0.13
C -2.01 -2.41 -0.46
C -0.41 -0.49 -0.34
H 0.33 4.51 -0.60
SMILES: Cc1cc2ccc(-c3ccccc3)cc2o1

31
C11H11N3O4S2
O 2.82 2.26 0.23
N -1.60 1.88 0.36
H -0.85 -2.31 -2.18
H 4.82 2.28 -0.01
H -2.80 -0.99 1.39
C -0.98 -2.39 -1.11
C -1.90 -1.57 -0.48
S -1.89 0.59 -2.03
H 4.18 3.69 0.87
C -0.63 2.35 1.09
N -2.66 -0.64 -1.24
C -1.37 -2.58 1.63
H 4.29 2.12 1.69
C -0.23 -3.30 -0.36
C -2.10 -1.65 0.90
S 0.96 -4.36 -1.10
H 0.85 -3.87 -2.34
C 0.37 1.53 -0.72
H 0.14 -4.11 1.59
H 1.15 1.25 -1.40
H -1.53 -2.66 2.70
C 4.12 2.62 0.74
C -0.98 1.37 -0.77
H -3.47 -0.27 -0.76
N 0.60 2.17 0.48
O 1.90 3.11 2.11
O -0.93 0.03 -2.92
C 1.82 2.57 1.04
C -0.44 -3.40 1.01
H -0.71 2.83 2.05
O -2.93 1.45 -2.48
SMILES: COC(=O)n1cnc(S(=O)(=O)Nc2cccc(S)c2)c1

15
C5H8N2
N 0.58 0.49 -3.66
C -0.16 -0.33 0.92
N 0.25 0.97 -2.41
H -0.43 1.55 0.00
C -0.56 0.05 2.26
H 0.95 1.23 -4.22
H -0.85 1.09 2.40
C -0.14 0.51 -0.12
C -0.58 -0.79 3.30
H 0.54 -0.93 -1.62
H 0.13 -1.37 0.77
H -0.30 -1.83 3.18
H -0.89 -0.46 4.28
H 1.21 -0.31 -3.64
C 0.25 0.11 -1.45
SMILES: C=C/C=C/C=N/N

15
C5H8N2
H -0.27 -0.39 -1.27
C 1.27 -0.78 1.03
C 0.32 0.26 1.38
C 2.19 -1.24 1.89
N -2.04 0.52 -2.74
H 2.26 -0.84 2.90
N -1.81 0.97 -1.46
H -2.46 1.25 -3.29
C -0.63 0.78 0.57
H -1.28 1.55 0.95
H 2.89 -2.02 1.62
H -1.22 0.13 -3.19
H 0.39 0.64 2.39
H 1.24 -1.21 0.04
C -0.87 0.39 -0.80
SMILES: C=C/C=C\C=N\N